Conformers, computed (gas phase, atoms numbered as in the SMILES, hydrogens last, from a machine-learned potential, ±0.1 kcal/mol):

CO[C@]1(C(C)(C)C[N+](=O)[O-])CN(C)c2c(O)coc2[C@@H]1F

| conformer | shape | ΔE (kcal/mol) |
| --- | --- | --- |
| 1 | C1-O2-C3-C4 157°; O2-C3-C4-C5 -76°; C3-C4-C7-N8 63°; C4-C7-N8-O9 -111°; C14-C15-O16-H38 178° | 0.00 |
| 2 | C1-O2-C3-C4 -175°; O2-C3-C4-C5 -60°; C3-C4-C7-N8 179°; C4-C7-N8-O9 90°; C14-C15-O16-H38 -176° | 0.26 |
| 3 | C1-O2-C3-C4 -173°; O2-C3-C4-C5 -169°; C3-C4-C7-N8 -63°; C4-C7-N8-O9 111°; C14-C15-O16-H38 -178° | 1.17 |
| 4 | C1-O2-C3-C4 -171°; O2-C3-C4-C5 -48°; C3-C4-C7-N8 -61°; C4-C7-N8-O9 100°; C14-C15-O16-H38 -178° | 2.02 |

CO[C@]1(C(C)(F)F)CS[C@@H](C(C)C)C1

| conformer | shape | ΔE (kcal/mol) |
| --- | --- | --- |
| 1 | C1-O2-C3-C4 88°; O2-C3-C4-C5 49°; S9-C10-C11-C12 178° | 0.00 |
| 2 | C1-O2-C3-C4 88°; O2-C3-C4-C5 50°; S9-C10-C11-C12 -63° | 0.84 |
| 3 | C1-O2-C3-C4 88°; O2-C3-C4-C5 50°; S9-C10-C11-C12 -171° | 1.11 |
| 4 | C1-O2-C3-C4 -79°; O2-C3-C4-C5 -51°; S9-C10-C11-C12 64° | 1.70 |
| 5 | C1-O2-C3-C4 179°; O2-C3-C4-C5 56°; S9-C10-C11-C12 178° | 2.38 |

CO[C@]1([C@](C)(O)[C@@H]2CCC[C@H]3S[C@H](N)[C@H]32)C[C@@H](NO)c2n[nH]nc21

| conformer | shape | ΔE (kcal/mol) |
| --- | --- | --- |
| 1 | C1-O2-C3-C4 -164°; O2-C3-C4-C5 174°; C3-C4-O6-H31 -62°; C3-C4-C7-C8 -116°; S12-C13-N14-H41 78°; hydrogen bond O6-H···N14 2.03 Å | 0.00 |
| 2 | C1-O2-C3-C4 -167°; O2-C3-C4-C5 -50°; C3-C4-O6-H31 -175°; C3-C4-C7-C8 -71°; S12-C13-N14-H41 76°; hydrogen bond O19-H···O6 1.91 Å | 0.26 |
| 3 | C1-O2-C3-C4 -168°; O2-C3-C4-C5 -66°; C3-C4-O6-H31 45°; C3-C4-C7-C8 -87°; S12-C13-N14-H41 -169°; hydrogen bond O6-H···O19 2.00 Å; hydrogen bond N14-H···O6 2.22 Å | 1.37 |
| 4 | C1-O2-C3-C4 -170°; O2-C3-C4-C5 57°; C3-C4-O6-H31 53°; C3-C4-C7-C8 -86°; S12-C13-N14-H41 -177°; hydrogen bond O6-H···O2 2.15 Å | 2.31 |
| 5 | C1-O2-C3-C4 -69°; O2-C3-C4-C5 -169°; C3-C4-O6-H31 56°; C3-C4-C7-C8 -74°; S12-C13-N14-H41 -55°; hydrogen bond O6-H···N23 2.10 Å; hydrogen bond N14-H···O6 2.29 Å | 2.75 |

CO[C@]1([C@](C)(O)[C@@H]2CCC[C@H]3S[C@H](N)[C@@H]32)C[C@@H](NO)c2n[nH]nc21

| conformer | shape | ΔE (kcal/mol) |
| --- | --- | --- |
| 1 | C1-O2-C3-C4 -174°; O2-C3-C4-C5 -53°; C3-C4-O6-H31 178°; C3-C4-C7-C8 -51°; S12-C13-N14-H41 87°; C4 on C7 axial; S12 on C11 equatorial; C13 on C15 equatorial; hydrogen bond O6-H···N14 1.87 Å | 0.00 |
| 2 | C1-O2-C3-C4 -173°; O2-C3-C4-C5 -178°; C3-C4-O6-H31 -68°; C3-C4-C7-C8 -155°; S12-C13-N14-H41 153°; hydrogen bond O6-H···N14 1.77 Å | 3.42 |
| 3 | C1-O2-C3-C4 -159°; O2-C3-C4-C5 -54°; C3-C4-O6-H31 28°; C3-C4-C7-C8 -64°; S12-C13-N14-H41 -159°; hydrogen bond N14-H···O6 2.07 Å | 6.00 |
| 4 | C1-O2-C3-C4 -169°; O2-C3-C4-C5 59°; C3-C4-O6-H31 -60°; C3-C4-C7-C8 -142°; S12-C13-N14-H41 89°; hydrogen bond O6-H···N14 1.80 Å | 7.53 |
| 5 | C1-O2-C3-C4 -166°; O2-C3-C4-C5 178°; C3-C4-O6-H31 -48°; C3-C4-C7-C8 -67°; S12-C13-N14-H41 -179°; hydrogen bond O6-H···O2 2.20 Å; hydrogen bond N14-H···O6 2.10 Å | 8.60 |

CO[C@]1([C@](C)(O[C@@H](C)S(C)(=O)=O)c2cnco2)CO[C@@H](C(N)=O)S1

| conformer | shape | ΔE (kcal/mol) |
| --- | --- | --- |
| 1 | C1-O2-C3-C4 176°; O2-C3-C4-C5 -67°; C3-C4-O6-C7 160°; C4-O6-C7-C8 79°; O6-C7-S9-C10 -61° | 0.00 |
| 2 | C1-O2-C3-C4 176°; O2-C3-C4-C5 -67°; C3-C4-O6-C7 164°; C4-O6-C7-C8 118°; O6-C7-S9-C10 -71° | 0.21 |
| 3 | C1-O2-C3-C4 -84°; O2-C3-C4-C5 -63°; C3-C4-O6-C7 169°; C4-O6-C7-C8 109°; O6-C7-S9-C10 -65° | 1.97 |
| 4 | C1-O2-C3-C4 170°; O2-C3-C4-C5 58°; C3-C4-O6-C7 80°; C4-O6-C7-C8 105°; O6-C7-S9-C10 -54° | 2.25 |
| 5 | C1-O2-C3-C4 176°; O2-C3-C4-C5 175°; C3-C4-O6-C7 -79°; C4-O6-C7-C8 126°; O6-C7-S9-C10 -54° | 3.12 |

CO[C@]1([C@@](C)(O[C@H](C)S(C)(=O)=O)c2cnco2)CO[C@H](C(N)=O)S1

| conformer | shape | ΔE (kcal/mol) |
| --- | --- | --- |
| 1 | C1-O2-C3-C4 176°; O2-C3-C4-C5 178°; C3-C4-O6-C7 172°; C4-O6-C7-C8 -114°; O6-C7-S9-C10 59° | 0.00 |
| 2 | C1-O2-C3-C4 -167°; O2-C3-C4-C5 -174°; C3-C4-O6-C7 171°; C4-O6-C7-C8 -114°; O6-C7-S9-C10 59° | 0.96 |
| 3 | C1-O2-C3-C4 -71°; O2-C3-C4-C5 -41°; C3-C4-O6-C7 174°; C4-O6-C7-C8 -143°; O6-C7-S9-C10 146° | 1.83 |
| 4 | C1-O2-C3-C4 -168°; O2-C3-C4-C5 -47°; C3-C4-O6-C7 169°; C4-O6-C7-C8 -125°; O6-C7-S9-C10 48° | 2.23 |
| 5 | C1-O2-C3-C4 -73°; O2-C3-C4-C5 -41°; C3-C4-O6-C7 87°; C4-O6-C7-C8 -130°; O6-C7-S9-C10 -56° | 5.12 |